**Calculated reaction thermochemistry (gas phase, 298.15 K, from a machine-learned potential, ±1 kcal/mol)**

reaction	type	reaction enthalpy (kcal/mol)	ΔG (kcal/mol)
Cc1cc(F)ns1 + nitric acid, O[N+](=O)[O-] = Cc1snc(F)c1[N+](=O)[O-] + water, O	nitration of the aromatic ring with nitric acid	-22.9	-20.8
Cc1cc(F)ns1 + chlorine, ClCl = Fc1cc(CCl)sn1 + hydrogen chloride, Cl	chlorination of a saturated carbon	-24.5	-23.6
Cc1cc(F)ns1 + chlorine, ClCl = Cc1snc(F)c1Cl + hydrogen chloride, Cl	chlorination of the aromatic ring	-26.1	-25.7
Cc1cc(N(C)C)c(OC(C)OC(F)(F)F)nn1 + chlorine, ClCl = Cc1cc(N(C)C)c(OC(CCl)OC(F)(F)F)nn1 + hydrogen chloride, Cl	chlorination of a saturated carbon	-25.3	-24.7
Cc1cc(N(C)C)c(OC(C)OC(F)(F)F)nn1 + chlorine, ClCl = Cc1nnc(OC(C)OC(F)(F)F)c(N(C)C)c1Cl + hydrogen chloride, Cl	chlorination of the aromatic ring	-24.5	-23.6
Cc1cc(N(C)C)c(OC(C)OC(F)(F)F)nn1 + methane, C = ethane, CC + Cc1cc(N(C)C)c(OCOC(F)(F)F)nn1	exchange of groups with methane	8.8	7.8
Cc1cc(N(C)C)c(OC(C)OC(F)(F)F)nn1 + nitric acid, O[N+](=O)[O-] = Cc1nnc(OC(C)OC(F)(F)F)c(N(C)C)c1[N+](=O)[O-] + water, O	nitration of the aromatic ring with nitric acid	-19.7	-18.5